# Computed electron affinities of radicals (gas phase, 298.15 K, ±0.6 kcal/mol)

{"radical": "O=C1OC(C(F)(F)F)C[C]1C(F)(F)F", "anion": "O=C1OC(C(F)(F)F)C[C-]1C(F)(F)F", "electron_affinity_kcal_per_mol": 71.5}